# Geometry (calculated, isolated molecules, Å, at the energy minimum)

## NN[C@@H]1CC[C@](F)(NO)[C@@H](N)O1, C5H13FN4O2

25
NN[C@@H]1CC[C@](F)(NO)[C@@H](N)O1 C5H13FN4O2
N 1.4372 -3.0289 -1.0171
N 0.3226 -2.5789 -0.2520
C 0.4166 -1.2289 0.1945
C -0.8228 -0.8209 0.9632
C -0.7542 0.6562 1.3362
C -0.4947 1.4952 0.1016
F -0.2583 2.8042 0.5180
N -1.5516 1.5442 -0.8733
O -2.8312 1.5032 -0.2409
C 0.7460 1.0013 -0.6539
N 1.9262 1.2227 0.1479
O 0.5801 -0.3682 -0.9612
H 1.8282 -2.2523 -1.5401
H 2.1374 -3.3570 -0.3667
H -0.5000 -2.6966 -0.8284
H 1.3086 -1.1239 0.8137
H -0.9031 -1.4363 1.8576
H -1.7063 -1.0153 0.3488
H -1.6756 0.9897 1.8047
H 0.0703 0.8278 2.0273
H -1.5079 0.6903 -1.4184
H -3.1940 2.3660 -0.4510
H 0.7750 1.4970 -1.6281
H 1.8992 2.1510 0.5485
H 2.7520 1.1587 -0.4309

Rotational constants (GHz): 1.539, 0.668, 0.566

## NN[C@@H]1CC[C@@H](OC(=O)c2cnn[nH]2)C1, C8H13N5O2

28
NN[C@@H]1CC[C@@H](OC(=O)c2cnn[nH]2)C1 C8H13N5O2
N 1.2824 3.2323 2.1584
N 1.0542 1.8740 2.5356
C 0.0563 1.2707 1.6514
C -0.1967 -0.1602 2.1299
C 0.9308 -0.9535 1.4719
C 0.9897 -0.3671 0.0739
O -0.0574 -1.0447 -0.6811
C -0.0201 -0.8643 -1.9972
O 0.7989 -0.2082 -2.5976
C -1.1144 -1.5698 -2.6739
C -2.1575 -2.3743 -2.2832
N -2.8596 -2.7372 -3.3866
N -2.3012 -2.1959 -4.4393
N -1.2532 -1.4947 -4.0144
C 0.6463 1.1175 0.2388
H 0.5845 3.8488 2.5623
H 2.1865 3.5061 2.5143
H 0.7035 1.8273 3.4866
H -0.8647 1.8648 1.6343
H -0.2036 -0.2404 3.2173
H -1.1624 -0.5059 1.7610
H 0.7731 -2.0298 1.4562
H 1.8732 -0.7409 1.9750
H 1.9272 -0.5364 -0.4475
H -2.4309 -2.7025 -1.2981
H -0.6683 -0.9887 -4.6585
H 1.5328 1.7401 0.1464
H -0.0496 1.4327 -0.5359

Rotational constants (GHz): 1.652, 0.258, 0.245

## NN[C@H]1CC[C@H](OC(F)(F)F)CC1, C7H13F3N2O

26
NN[C@H]1CC[C@H](OC(F)(F)F)CC1 C7H13F3N2O
N -1.4636 3.1259 -1.7624
N -1.8047 1.7791 -1.4467
C -0.9746 1.1709 -0.4156
C -1.6340 -0.1197 0.0499
C -0.7858 -0.8331 1.0975
C 0.6064 -1.0951 0.5622
O 1.3714 -1.6902 1.6419
C 2.1231 -2.7374 1.3084
F 3.0132 -2.4566 0.3441
F 2.7872 -3.1397 2.3778
F 1.3993 -3.7721 0.8551
C 1.2799 0.1831 0.1028
C 0.4211 0.8783 -0.9496
H -1.0700 3.5952 -0.9498
H -0.7491 3.1062 -2.4758
H -2.7653 1.7991 -1.1316
H -0.8750 1.8459 0.4536
H -1.7754 -0.7637 -0.8221
H -2.6248 0.0907 0.4572
H -1.2451 -1.7752 1.3941
H -0.6945 -0.2168 1.9950
H 0.5548 -1.8087 -0.2630
H 2.2700 -0.0402 -0.2914
H 1.4109 0.8303 0.9734
H 0.3170 0.2443 -1.8347
H 0.9078 1.7998 -1.2702

Rotational constants (GHz): 2.227, 0.329, 0.310